Distorted molecules, computed positions (Å) and forces (eV/Å, ±0.009). Atoms in the order of the SMILES, hydrogens last

C=C/C=C\OCc1ccc(N)cc1:

Energy above the relaxed shape: 0.386 eV

atom,x (Å),y (Å),z (Å),Fx (eV/Å),Fy (eV/Å),Fz (eV/Å)
C1,-3.889,1.798,3.031,0.042,-0.004,-0.006
C2,-2.695,1.719,2.428,-0.039,0.001,0.022
C3,-2.518,1.318,1.046,-0.021,-0.001,-0.009
C4,-1.329,1.223,0.436,0.019,0.006,-0.001
O5,-0.167,1.477,1.091,0.007,-0.013,-0.010
C6,0.982,1.544,0.245,0.001,-0.003,0.000
C7,1.293,0.240,-0.434,0.024,-0.049,-0.127
C8,1.303,-0.953,0.289,1.441,-0.059,-6.327
C9,1.600,-2.156,-0.329,0.020,0.012,-0.113
C10,1.901,-2.200,-1.694,0.022,-0.007,0.021
N11,2.264,-3.404,-2.300,-0.012,-0.014,-0.007
C12,1.892,-1.010,-2.420,-0.011,-0.014,0.024
C13,1.583,0.191,-1.792,-0.002,0.040,-0.003
H14,-3.977,2.107,4.062,-0.006,-0.005,-0.009
H15,-4.801,1.552,2.503,-0.001,0.005,0.001
H16,-1.799,1.969,2.980,0.001,-0.003,0.000
H17,-3.395,1.077,0.459,0.007,0.005,0.005
H18,-1.235,0.918,-0.600,-0.006,0.003,0.005
H19,0.846,2.332,-0.500,0.005,0.000,-0.004
H20,1.789,1.844,0.911,-0.003,0.003,0.009
H21,1.089,-0.939,1.216,-1.501,0.078,6.555
H22,1.602,-3.074,0.246,0.001,0.012,0.004
H23,1.886,-4.222,-1.854,0.006,0.004,-0.004
H24,2.116,-3.428,-3.295,-0.001,-0.004,-0.004
H25,2.120,-1.026,-3.478,0.003,0.003,-0.010
H26,1.568,1.104,-2.375,0.002,0.002,-0.011

Clc1ccc(CC#CC2CCC2)cc1:

Energy above the relaxed shape: 0.287 eV

atom,x (Å),y (Å),z (Å),Fx (eV/Å),Fy (eV/Å),Fz (eV/Å)
Cl1,-3.124,-1.211,5.265,0.017,0.012,0.011
C2,-1.945,-0.639,4.133,0.248,0.147,-0.140
C3,-0.882,0.133,4.587,1.450,0.877,-0.371
C4,0.125,0.634,3.701,-5.354,-3.856,-2.119
C5,-0.047,0.278,2.316,0.820,0.763,1.264
C6,1.007,0.809,1.366,0.015,-0.023,-0.159
C7,0.878,0.349,-0.013,0.021,0.009,-0.047
C8,0.763,-0.041,-1.151,-0.009,-0.002,0.003
C9,0.639,-0.469,-2.534,0.006,-0.029,-0.001
C10,-0.340,0.284,-3.472,0.028,-0.005,0.009
C11,0.685,0.095,-4.610,0.019,0.028,0.014
C12,1.772,-0.116,-3.534,-0.027,-0.001,-0.009
C13,-1.119,-0.494,1.887,0.070,0.086,0.282
C14,-2.072,-0.957,2.791,-0.010,-0.008,-0.004
H15,-0.798,0.371,5.637,-0.123,-0.066,0.084
H16,0.889,1.186,4.023,2.839,2.053,1.205
H17,0.975,1.901,1.380,-0.006,-0.008,-0.007
H18,1.993,0.530,1.743,-0.014,-0.005,-0.014
H19,0.437,-1.541,-2.578,0.002,0.023,0.001
H20,-0.414,1.328,-3.175,-0.007,0.006,0.001
H21,-1.337,-0.132,-3.592,-0.013,0.000,-0.003
H22,0.496,-0.821,-5.166,-0.004,-0.014,-0.007
H23,0.820,0.916,-5.309,-0.004,-0.007,-0.007
H24,2.241,0.826,-3.253,-0.005,-0.011,0.001
H25,2.537,-0.868,-3.706,0.008,0.005,0.002
H26,-1.209,-0.741,0.838,0.040,0.029,0.016
H27,-2.904,-1.558,2.457,-0.006,-0.005,-0.002